**Bonds broken and formed (calculated, gas phase, 298.15 K, bond dissociation enthalpies in kcal/mol, machine-learned potential, ±0.5 kcal/mol)**

COC(=O)C1CC(=O)N(C=O)C1 + hydrogen, [H][H] -> formaldehyde, C=O + COC(=O)C1CNC(=O)C1: ΔH 8.7 kcal/mol
  broken: C-N in COC(=O)C1CC(=O)N(C=O)C1 100.5, H-H in hydrogen, [H][H] 104.1
  formed: C-H in formaldehyde, C=O 88.1, N-H in COC(=O)C1CNC(=O)C1 107.8